# Reaction energies (calculated, gas phase, 298.15 K, ±0.03 eV)

| reaction | type | ΔH (eV) |
| --- | --- | --- |
| ONc1cccnc1 + nitric acid (O[N+](=O)[O-]) → O=[N+]([O-])c1ncccc1NO + water (O) | nitration of the aromatic ring with nitric acid | -1.288 |
| ONc1cccnc1 + chlorine (ClCl) → ONc1cccnc1Cl + hydrogen chloride (Cl) | chlorination of the aromatic ring | -1.392 |
| BrCCCC1CO1 + hydrogen chloride (Cl) → ClCCCC1CO1 + hydrogen bromide (Br) | exchange of bromine for chlorine | 0.093 |
| BrCCCC1CO1 + methane (C) → methyloxirane (CC1CO1) + CCCBr | exchange of groups with methane | 0.120 |
| NCc1ncccc1O + nitric acid (O[N+](=O)[O-]) → NCc1ncc([N+](=O)[O-])cc1O + water (O) | nitration of the aromatic ring with nitric acid | -1.252 |
| NCc1ncccc1O + nitric acid (O[N+](=O)[O-]) → NCc1nccc([N+](=O)[O-])c1O + water (O) | nitration of the aromatic ring with nitric acid | -1.125 |